Calculated conformers (isolated molecules, atoms numbered as in the SMILES, hydrogens last, machine-learned potential, ±0.4 kJ/mol)

C[C@H](O)/C=C/C=O

conformer: shape | energy above the lowest (kJ/mol)
1: C1-C2-O3-H12 179°; C1-C2-C4-C5 -120°; C4-C5-C6-O7 -180° | 0.0
2: C1-C2-O3-H12 -54°; C1-C2-C4-C5 126°; C4-C5-C6-O7 179° | 1.4
3: C1-C2-O3-H12 -63°; C1-C2-C4-C5 -4°; C4-C5-C6-O7 -179° | 3.6
4: C1-C2-O3-H12 51°; C1-C2-C4-C5 -108°; C4-C5-C6-O7 -180° | 4.4
5: C1-C2-O3-H12 -50°; C1-C2-C4-C5 -116°; C4-C5-C6-O7 -180° | 6.2

C[C@H](O)/C=C\C=O

1: C1-C2-O3-H12 167°; C1-C2-C4-C5 -170°; C4-C5-C6-O7 -17°; hydrogen bond O3-H···O7 2.00 Å | 0.0
2: C1-C2-O3-H12 -65°; C1-C2-C4-C5 89°; C4-C5-C6-O7 -6°; hydrogen bond O3-H···O7 1.82 Å | 3.6
3: C1-C2-O3-H12 -180°; C1-C2-C4-C5 -118°; C4-C5-C6-O7 179° | 4.4
4: C1-C2-O3-H12 169°; C1-C2-C4-C5 -93°; C4-C5-C6-O7 14° | 5.4
5: C1-C2-O3-H12 56°; C1-C2-C4-C5 -92°; C4-C5-C6-O7 176° | 7.8

C[C@H](O)/C=C\Cc1ccccc1

1: C1-C2-O3-H17 177°; C1-C2-C4-C5 -140°; C4-C5-C6-C7 -58°; C5-C6-C7-C8 -46° | 0.0
2: C1-C2-O3-H17 -169°; C1-C2-C4-C5 -140°; C4-C5-C6-C7 -96°; C5-C6-C7-C8 -84° | 0.2
3: C1-C2-O3-H17 -168°; C1-C2-C4-C5 -137°; C4-C5-C6-C7 -102°; C5-C6-C7-C8 -86° | 0.3
4: C1-C2-O3-H17 -173°; C1-C2-C4-C5 -123°; C4-C5-C6-C7 112°; C5-C6-C7-C8 -82° | 0.4
5: C1-C2-O3-H17 -172°; C1-C2-C4-C5 -118°; C4-C5-C6-C7 -120°; C5-C6-C7-C8 80° | 0.8

C[C@H](O)/C=C\S(C)(=O)=O

1: C1-C2-O3-H14 -55°; C1-C2-C4-C5 101°; C4-C5-S6-C7 84°; hydrogen bond O3-H···O9 1.88 Å | 0.0
2: C1-C2-O3-H14 169°; C1-C2-C4-C5 -157°; C4-C5-S6-C7 87°; hydrogen bond O3-H···O9 2.05 Å | 3.5
3: C1-C2-O3-H14 166°; C1-C2-C4-C5 -157°; C4-C5-S6-C7 -152°; hydrogen bond O3-H···O8 2.06 Å | 7.0
4: C1-C2-O3-H14 57°; C1-C2-C4-C5 -90°; C4-C5-S6-C7 -102° | 9.7

C[C@H](O)/C=C/[SiH3]

1: C1-C2-O3-H11 -176°; C1-C2-C4-C5 -121° | 0.0
2: C1-C2-O3-H11 179°; C1-C2-C4-C5 111° | 0.0
3: C1-C2-O3-H11 58°; C1-C2-C4-C5 122° | 2.8
4: C1-C2-O3-H11 -68°; C1-C2-C4-C5 -3° | 4.2
5: C1-C2-O3-H11 50°; C1-C2-C4-C5 -109° | 5.5

C[C@H](O)/C=C/c1ccncc1

1: C1-C2-O3-H16 -178°; C1-C2-C4-C5 -121°; C4-C5-C6-C7 4° | 0.0
2: C1-C2-O3-H16 -55°; C1-C2-C4-C5 130°; C4-C5-C6-C7 -166° | 3.0
3: C1-C2-O3-H16 56°; C1-C2-C4-C5 121°; C4-C5-C6-C7 -173° | 3.4
4: C1-C2-O3-H16 -67°; C1-C2-C4-C5 -2°; C4-C5-C6-C7 -5° | 4.8
5: C1-C2-O3-H16 -55°; C1-C2-C4-C5 -119°; C4-C5-C6-C7 -11° | 7.0